Distorted molecules, computed positions (Å) and forces (eV/Å, ±0.009). Atoms in the order of the SMILES, hydrogens last

N#CC/C(=C\c1cccs1)C1CC1

Energy above the relaxed shape: 8.351 eV

N1: at (1.557, 0.555, 3.030); force (4.592, -4.653, 13.608)
C2: at (1.206, 0.895, 2.087); force (-3.825, 4.496, -14.233)
C3: at (0.903, 1.212, 0.664); force (-1.398, 0.388, 1.869)
C4: at (0.877, -0.179, -0.153); force (-28.016, 9.373, 10.832)
C5: at (-0.425, -0.713, -0.350); force (3.133, 1.497, 0.515)
C6: at (-1.740, -0.344, 0.107); force (3.173, 1.638, 3.521)
C7: at (-2.101, 0.203, 1.446); force (8.318, -2.722, -3.055)
C8: at (-3.342, 0.289, 1.453); force (-14.264, 3.170, 0.555)
C9: at (-4.228, 0.160, 0.295); force (7.508, -1.185, -0.061)
S10: at (-2.902, -0.345, -1.010); force (-4.700, 0.307, 0.373)
C11: at (1.882, -0.456, -0.577); force (28.621, -9.997, -10.856)
C12: at (2.609, 0.108, -1.820); force (-1.720, -0.765, -0.935)
C13: at (2.157, -1.403, -1.909); force (3.262, 2.968, 2.060)
H14: at (-0.106, 1.746, 0.832); force (1.212, -0.885, -1.263)
H15: at (1.653, 1.964, 0.310); force (-0.617, -0.941, 0.028)
H16: at (-0.357, -1.426, -1.100); force (-0.367, -1.712, -1.121)
H17: at (-1.439, 0.280, 2.299); force (0.078, -0.048, -0.328)
H18: at (-4.046, 0.746, 2.254); force (1.783, -1.020, -0.507)
H19: at (-5.239, 0.192, 0.127); force (-1.979, 0.166, -0.326)
H20: at (2.707, -0.782, 0.217); force (-1.248, 0.815, -1.310)
H21: at (3.657, 0.265, -1.952); force (0.614, -0.004, 0.892)
H22: at (2.077, 0.829, -2.456); force (-0.216, -0.381, 0.526)
H23: at (3.096, -2.022, -2.104); force (-2.032, 0.373, 0.864)
H24: at (1.289, -1.473, -2.436); force (-1.909, -0.879, -1.648)

Bond to hydrogen, length, relaxed length, force on H away from its neighbour:
C3–H14 1.154 1.090 -1.653
C3–H15 1.120 1.091 -1.054
C5–H16 1.037 1.084 1.964
C7–H17 1.082 1.080 -0.214
C8–H18 1.160 1.079 -1.834
C9–H19 1.025 1.077 2.010
C11–H20 1.191 1.085 -1.962
C12–H21 1.068 1.079 0.492
C12–H22 1.099 1.079 -0.450
C13–H23 1.141 1.079 -2.021
C13–H24 1.018 1.079 2.542

COP(=O)(OC)O[C@@H](C)CCO

Energy above the relaxed shape: 0.628 eV

C1: at (0.304, -0.935, 2.892); force (0.057, 0.972, -1.526)
O2: at (1.173, -1.177, 1.775); force (0.488, -0.690, -0.247)
P3: at (1.262, -0.213, 0.531); force (-1.499, 4.560, 4.403)
O4: at (1.502, 1.233, 0.948); force (-0.591, -2.665, -1.217)
O5: at (2.386, -0.753, -0.289); force (1.973, -2.360, -1.963)
C6: at (2.364, -2.174, -0.668); force (-0.828, 1.286, -2.421)
O7: at (-0.111, -0.474, -0.150); force (-0.512, 0.507, -0.816)
C8: at (-0.566, 0.505, -1.170); force (-0.506, -1.293, -0.483)
C9: at (-0.781, -0.329, -2.456); force (0.217, 2.021, 0.868)
C10: at (-1.833, 1.176, -0.667); force (0.685, -0.624, 0.142)
C11: at (-1.621, 1.988, 0.580); force (-0.219, 0.660, 0.581)
O12: at (-0.664, 3.018, 0.404); force (2.260, -1.172, 0.543)
H13: at (0.463, 0.084, 3.204); force (-0.013, 0.218, 0.420)
H14: at (0.520, -1.644, 3.639); force (0.446, -0.702, 0.811)
H15: at (-0.706, -1.059, 2.555); force (-0.619, -0.042, -0.043)
H16: at (3.102, -2.286, -1.466); force (-0.104, 0.121, 0.314)
H17: at (2.599, -2.770, 0.143); force (0.467, -0.970, 1.690)
H18: at (1.370, -2.464, -1.087); force (0.689, 0.428, 0.482)
H19: at (0.204, 1.246, -1.331); force (0.294, 0.165, 0.104)
H20: at (-1.521, -1.060, -2.287); force (-0.731, -0.988, 0.195)
H21: at (0.142, -0.750, -2.786); force (0.577, -0.428, -0.190)
H22: at (-1.140, 0.351, -3.217); force (-0.077, 0.089, -0.314)
H23: at (-2.147, 1.847, -1.436); force (-0.446, 0.355, -0.690)
H24: at (-2.583, 0.408, -0.483); force (-0.176, 0.009, -0.117)
H25: at (-2.567, 2.494, 0.863); force (0.424, -0.378, -0.142)
H26: at (-1.340, 1.320, 1.397); force (0.026, 0.067, 0.153)
H27: at (0.264, 2.602, 0.621); force (-2.282, 0.852, -0.536)

Bond to hydrogen, length, relaxed length, force on H away from its neighbour:
C1–H13 1.077 1.088 0.326
C1–H14 1.052 1.084 1.140
C1–H15 1.072 1.088 0.602
C6–H16 1.093 1.085 -0.312
C6–H17 1.034 1.086 1.992
C6–H18 1.117 1.087 -0.905
C8–H19 1.081 1.091 0.307
C9–H20 1.054 1.088 1.230
C9–H21 1.067 1.089 0.727
C9–H22 1.082 1.088 0.302
C10–H23 1.068 1.092 0.851
C10–H24 1.089 1.094 0.095
C11–H25 1.110 1.090 -0.570
C11–H26 1.092 1.093 0.080
O12–H27 1.040 0.968 -2.489